## Isomers of C5H10N2O2, calculated (isolated molecules, 298.15 K, ±0.018 eV)

| isomer | enthalpy above the lowest of these (eV) |
| --- | --- |
| NCC(=O)/C=C\[C@H](N)O | 0.000 |
| COC(N)(CC#N)OC | 0.085 |
| CN(C)/C=C/C[N+](=O)[O-] | 2.789 |
| CCC/C=C\N[N+](=O)[O-] | 2.955 |
| CN(C)C/C=C/[N+](=O)[O-] | 3.069 |